Computed geometry and vibrations of N#Cc1n[nH]c(Cl)c1SCF, C5H3ClFN3S (gas phase, Å, at the energy minimum):

Frequencies (harmonic, cm-1): 18, 62, 90, 111, 153, 178, 255, 297, 352, 415, 430, 495, 508, 572, 597, 675, 679, 725, 743, 965, 1008, 1044, 1110, 1204, 1267, 1274, 1358, 1395, 1453, 1475, 1483, 1554, 2296, 3075, 3147, 3659
Zero-point energy: 51.6 kcal/mol
Entropy at 298.15 K (vibrations below 60 cm^-1 counted as 60): 433.4 J/(mol K)
Rotational constants (GHz): 0.971, 0.776, 0.500

14
C5H3ClFN3S
N -0.4442 -2.0177 2.6304
C -0.6731 -1.1343 1.9185
C -0.8983 -0.0711 0.9946
N -1.4817 1.0616 1.3767
N -1.4921 1.8091 0.2646
C -0.9278 1.1929 -0.7940
Cl -0.8122 1.9402 -2.3061
C -0.5184 -0.0553 -0.3720
S 0.2491 -1.3021 -1.3164
C 1.9329 -1.1184 -0.7302
F 2.5175 0.0398 -1.1908
H -1.8938 2.7301 0.2861
H 2.4858 -1.9719 -1.1180
H 1.9559 -1.1031 0.3568